# Deprotonation enthalpies, calculated (gas phase, 298.15 K, machine-learned potential, ±2 kJ/mol)

## CC(C)(C)CNC(=O)NCN

{"ion_formed": "CC(C)(C)C[N-]C(=O)NCN", "atom": "N", "deprotonation_enthalpy_kj_per_mol": 1487}
{"ion_formed": "CC(C)(C)CNC(=O)[N-]CN", "atom": "N", "deprotonation_enthalpy_kj_per_mol": 1491}
{"ion_formed": "CC(C)(C)CNC(=O)NC[NH-]", "atom": "N", "deprotonation_enthalpy_kj_per_mol": 1552}

## CC(=O)c1nccc(N)n1

{"ion_formed": "CC(=O)c1nccc([NH-])n1", "atom": "N", "deprotonation_enthalpy_kj_per_mol": 1450}
{"ion_formed": "[CH2-]C(=O)c1nccc(N)n1", "atom": "C", "deprotonation_enthalpy_kj_per_mol": 1531}

## COC(=O)c1cccc(NCC(=O)O)c1

{"ion_formed": "COC(=O)c1cccc(NCC(=O)[O-])c1", "atom": "O", "deprotonation_enthalpy_kj_per_mol": 1383}
{"ion_formed": "COC(=O)c1cccc([N-]CC(=O)O)c1", "atom": "N", "deprotonation_enthalpy_kj_per_mol": 1423}
{"ion_formed": "COC(=O)c1cccc(N[CH-]C(=O)O)c1", "atom": "C", "deprotonation_enthalpy_kj_per_mol": 1488}

## CP(C)C1CC2c3nc[nH]c3NC2S1

{"ion_formed": "CP(C)C1CC2c3nc[n-]c3NC2S1", "atom": "N", "deprotonation_enthalpy_kj_per_mol": 1425}
{"ion_formed": "CP(C)C1CC2c3nc[nH]c3[N-]C2S1", "atom": "N", "deprotonation_enthalpy_kj_per_mol": 1484}